# Electron affinities of radicals (computed, gas phase, 298.15 K, ±1.9 kJ/mol)

radical: anion | electron affinity (kJ/mol)
[NH]CCOC(=O)CCl: [NH-]CCOC(=O)CCl | 138
NCCOC(=O)[CH]Cl: NCCOC(=O)[CH-]Cl | 199
[NH]CCOC(=O)CF: [NH-]CCOC(=O)CF | 116
NCCOC(=O)[CH]F: NCCOC(=O)[CH-]F | 173
[NH]CCOC(=O)CO: [NH-]CCOC(=O)CO | 120
NCCOC(=O)[CH]O: NCCOC(=O)[CH-]O | 127
NCCOC(=O)C[O]: NCCOC(=O)C[O-] | 223
NCOC(=O)[CH]Br: NCOC(=O)[CH-]Br | 196
NCOC(=O)[CH]C(N)=O: NCOC(=O)[CH-]C(N)=O | 262
[NH]C(=O)CC(=O)OCN: [NH-]C(=O)CC(=O)OCN | 323
NCOC(=O)[CH]C=O: NCOC(=O)[CH-]C=O | 291
NCOC(=O)[CH]CO: NCOC(=O)[CH-]CO | 193
NCOC(=O)CC[O]: NCOC(=O)CC[O-] | 235
NCOC(=O)[CH]F: NCOC(=O)[CH-]F | 175
NCOC(=O)[CH]S: NCOC(=O)[CH-]S | 164
NCOC(=O)C[S]: NCOC(=O)C[S-] | 251
O=C([CH]Br)OCBr: O=C([CH-]Br)OCBr | 226
O=C([CH]Br)OCCl: O=C([CH-]Br)OCCl | 224